## Tautomers (computed, gas phase, 298.15 K, ±0.3 to 0.7 kcal/mol)

| tautomer A | tautomer B | ΔH (A to B) (kcal/mol) | ΔG (A to B) (kcal/mol) |
| --- | --- | --- | --- |
| Cc1cccc(C(O)=Cc2ccccc2)c1 | Cc1cccc(C(=O)Cc2ccccc2)c1 | -7.3 | -7.3 |
| C=C(O)ON1CCC(C(=O)OC)C1 | COC(=O)C1CCN(OC(C)=O)C1 | -23.3 | -23.9 |
| C=C(O)ON1CCC(=C(O)OC)C1 | COC(=O)C1CCN(OC(C)=O)C1 | -49.0 | -49.3 |
| COC(O)=C1CCN(OC(C)=O)C1 | COC(=O)C1CCN(OC(C)=O)C1 | -27.4 | -27.0 |
| NCC=NC=CO | NCC=NCC=O | 0.1 | -0.9 |